**Conformers, computed (gas phase, atoms numbered as in the SMILES, hydrogens last, ±0.004 eV)**

COc1nnc2ccccc2c1C(=O)O

{"conformer": "1", "shape": "C1-O2-C3-N4 0°; C11-C12-C13-O14 -10°; C12-C13-O15-H23 6°", "relative_energy_ev": 0.000}
{"conformer": "2", "shape": "C1-O2-C3-N4 2°; C11-C12-C13-O14 47°; C12-C13-O15-H23 -180°", "relative_energy_ev": 0.039}

COc1nnc2nc(Cl)nnc2c1B(O)O

{"conformer": "1", "shape": "C1-O2-C3-N4 0°; C12-C13-B14-O15 0°; C13-B14-O15-H20 0°; C13-B14-O16-H21 0°; hydrogen bond O15-H···N11 1.96 Å", "relative_energy_ev": 0.000}
{"conformer": "2", "shape": "C1-O2-C3-N4 -1°; C12-C13-B14-O15 180°; C13-B14-O15-H20 -180°; C13-B14-O16-H21 0°; hydrogen bond O16-H···N11 1.91 Å", "relative_energy_ev": 0.072}

COc1nnc2nsnc2c1N(C)CNC(=O)c1cnn[nH]1

{"conformer": "1", "shape": "C1-O2-C3-N4 0°; C10-C11-N12-C13 144°; C11-N12-C14-N15 87°; N12-C14-N15-C16 98°; C14-N15-C16-O17 -1°; hydrogen bond N15-H···N9 2.20 Å", "relative_energy_ev": 0.000}
{"conformer": "2", "shape": "C1-O2-C3-N4 1°; C10-C11-N12-C13 24°; C11-N12-C14-N15 -98°; N12-C14-N15-C16 -98°; C14-N15-C16-O17 -4°", "relative_energy_ev": 0.037}
{"conformer": "3", "shape": "C1-O2-C3-N4 -4°; C10-C11-N12-C13 -137°; C11-N12-C14-N15 -55°; N12-C14-N15-C16 96°; C14-N15-C16-O17 14°", "relative_energy_ev": 0.216}
{"conformer": "4", "shape": "C1-O2-C3-N4 -6°; C10-C11-N12-C13 -112°; C11-N12-C14-N15 52°; N12-C14-N15-C16 89°; C14-N15-C16-O17 160°", "relative_energy_ev": 0.226}
{"conformer": "5", "shape": "C1-O2-C3-N4 12°; C10-C11-N12-C13 100°; C11-N12-C14-N15 -160°; N12-C14-N15-C16 90°; C14-N15-C16-O17 155°", "relative_energy_ev": 0.275}

COc1nncc(C(F)F)c1N(C)C

{"conformer": "1", "shape": "C1-O2-C3-N4 0°; C6-C7-C8-F9 23°; C7-C11-N12-C13 136°", "relative_energy_ev": 0.000}
{"conformer": "2", "shape": "C1-O2-C3-N4 1°; C6-C7-C8-F9 5°; C7-C11-N12-C13 119°", "relative_energy_ev": 0.053}
{"conformer": "3", "shape": "C1-O2-C3-N4 0°; C6-C7-C8-F9 -137°; C7-C11-N12-C13 -139°", "relative_energy_ev": 0.070}